# Isomers (calculated, isolated molecules, 298.15 K)

## C12H10N6O4 (±1.3 kJ/mol)

isomer: ΔH relative to the lowest isomer listed (kJ/mol)
C#Cc1onnc1/C=N/c1ncc([C@H](O)NC(C)=O)nc1O: 0.0
C#Cc1onnc1/C=N\c1ncc([C@H](O)NC(C)=O)nc1O: 30.1

## C11H12O3 (±1 kJ/mol)

COc1ccc(/C=C(\C)C(=O)O)cc1: 0.0
COc1ccc(/C=C(/C)C(=O)O)cc1: 16.6

## C9H7F3O3 (±3 kJ/mol)

O=C(OCO)c1cccc(C(F)(F)F)c1: 0.0
CC(=O)Oc1cccc(OC(F)(F)F)c1: 28.5
COc1ccc(C(=O)O)c(C(F)F)c1F: 104.3

## C6H13NO3 (±0.8 kJ/mol)

OC(O)C[C@H]1NCC[C@@H]1O: 0.0
OC(O)C[C@H]1NCC[C@H]1O: 1.4